Geometry and vibrations of C=C[C@@H]1CS[C@H](Cc2ncncc2CO)CN[C@@H]1O, C13H19N3O2S, computed (gas phase, Å, at the energy minimum)

Frequencies (harmonic, cm-1): 31, 52, 70, 77, 99, 120, 148, 164, 176, 195, 215, 246, 268, 271, 291, 313, 348, 365, 384, 397, 417, 452, 476, 525, 548, 584, 604, 648, 664, 666, 672, 693, 707, 734, 768, 802, 814, 817, 853, 879, 906, 941, 946, 952, 959, 965, 985, 1013, 1016, 1019, 1061, 1067, 1102, 1123, 1139, 1146, 1178, 1197, 1206, 1226, 1237, 1248, 1260, 1266, 1284, 1292, 1309, 1317, 1325, 1328, 1346, 1351, 1377, 1402, 1405, 1416, 1433, 1449, 1460, 1464, 1475, 1484, 1487, 1510, 1515, 1561, 1604, 1624, 1691, 3039, 3046, 3048, 3054, 3066, 3080, 3085, 3088, 3093, 3118, 3143, 3149, 3160, 3161, 3189, 3237, 3547, 3598, 3642
Zero-point energy: 8.689 eV
Entropy at 298.15 K (vibrations below 60 cm^-1 counted as 60): 560.4 J/(mol K)
Rotational constants (GHz): 0.734, 0.216, 0.191

38
C=C[C@@H]1CS[C@H](Cc2ncncc2CO)CN[C@@H]1O C13H19N3O2S
C -3.410 3.746 -1.036
C -2.215 3.157 -1.046
C -1.727 2.247 0.044
C -0.503 2.884 0.757
S 1.154 2.277 0.339
C 1.171 0.592 1.064
C 1.896 -0.317 0.064
C 1.896 -1.762 0.472
N 2.339 -2.029 1.707
C 2.346 -3.307 2.081
N 1.958 -4.356 1.360
C 1.520 -4.069 0.133
C 1.461 -2.780 -0.383
C 0.948 -2.545 -1.783
O -0.359 -1.998 -1.803
C -0.217 0.107 1.493
N -1.229 -0.138 0.485
C -1.540 0.830 -0.521
O -0.647 0.830 -1.656
H -3.722 4.399 -1.837
H -4.108 3.583 -0.225
H -1.536 3.328 -1.873
H -2.520 2.161 0.791
H -0.622 2.845 1.837
H -0.449 3.939 0.490
H 1.768 0.645 1.974
H 2.933 0.019 -0.014
H 1.449 -0.210 -0.919
H 2.708 -3.513 3.079
H 1.201 -4.910 -0.474
H 0.904 -3.506 -2.295
H 1.643 -1.914 -2.341
H -0.317 -1.038 -1.927
H -0.606 0.804 2.235
H -0.071 -0.833 2.027
H -1.136 -1.054 0.067
H -2.490 0.530 -0.961
H 0.128 1.358 -1.404